**Proton affinities, computed (isolated molecules, 298.15 K, ±1.9 kJ/mol)**

N#Cc1nsnc1NN

ion formed	atom	proton affinity (kJ/mol)
N#Cc1ns[nH+]c1NN	N	846.6
N#Cc1nsnc1N[NH3+]	N	818.2
[NH+]#Cc1nsnc1NN	N	807.5
N#Cc1[nH+]snc1NN	N	807.0
N#Cc1nsnc1[NH2+]N	N	787.5

N#Cn1cccn1

ion formed	atom	proton affinity (kJ/mol)
N#Cn1ccc[nH+]1	N	821.5
[NH+]#Cn1cccn1	N	775.8

N#Cn1ccnn1

ion formed	atom	proton affinity (kJ/mol)
N#Cn1cc[nH+]n1	N	819.8
N#Cn1ccn[nH+]1	N	769.3

N#Cn1cnc(F)c1

ion formed	atom	proton affinity (kJ/mol)
N#Cn1c[nH+]c(F)c1	N	826.9
[NH+]#Cn1cnc(F)c1	N	742.6

N#Cn1cnnn1

ion formed	atom	proton affinity (kJ/mol)
N#Cn1c[nH+]nn1	N	775.5
N#Cn1cn[nH+]n1	N	767.8
[NH+]#Cn1cnnn1	N	705.1
N#Cn1cnn[nH+]1	N	702.3

N#Cn1ncnc1Cl

ion formed	atom	proton affinity (kJ/mol)
N#Cn1nc[nH+]c1Cl	N	806.7
N#Cn1[nH+]cnc1Cl	N	768.6
[NH+]#Cn1ncnc1Cl	N	739.1

N#Cn1ncnn1

ion formed	atom	proton affinity (kJ/mol)
N#Cn1nc[nH+]n1	N	763.3
[NH+]#Cn1ncnn1	N	717.2
N#Cn1ncn[nH+]1	N	702.9
N#Cn1nnc[nH+]1	N	701.2

N#Cn1nnc(O)n1

ion formed	atom	proton affinity (kJ/mol)
N#Cn1n[nH+]c(O)n1	N	775.7
[NH+]#Cn1nnc(O)n1	N	727.6
N#Cn1nnc(O)[nH+]1	N	726.8
N#Cn1nc(O)n[nH+]1	N	709.9
N#Cn1nnc([OH2+])n1	O	596.7